Isomers (calculated, gas phase, 298.15 K)

C6H11NO2 (±0.008 eV):

isomer,ΔH relative to the lowest isomer listed (eV)
C[C@H](/C=N\O)OC1CC1,0.031
C[C@H](/C=N/O)OC1CC1,0.000

C6H8FNO (±0.008 eV):

isomer,ΔH relative to the lowest isomer listed (eV)
N#C[C@H]1CCC[C@@H](F)O1,0.051
N#C[C@H]1CCC[C@H](F)O1,0.000

C6H8N2O2 (±0.009 eV):

isomer,ΔH relative to the lowest isomer listed (eV)
CC(=O)O/C=N/CCC#N,0.030
CC(=O)O/C=N\CCC#N,0.000

C10H11F2NO (±0.01 eV):

isomer,ΔH relative to the lowest isomer listed (eV)
C=C[C@H](N/C=C\C(F)F)c1ccco1,0.058
C=C[C@H](N/C=C/C(F)F)c1ccco1,0.000

C5H11NOS (±0.008 eV):

isomer,ΔH relative to the lowest isomer listed (eV)
CC[C@H]1N[C@H]1[S@](C)=O,0.137
CC[C@H]1N[C@H]1[S@@](C)=O,0.124
CC[C@H]1N[C@@H]1[S@@](C)=O,0.049
CC[C@H]1N[C@@H]1[S@](C)=O,0.000

C10H9ClN2O3 (±0.03 eV):

isomer,ΔH relative to the lowest isomer listed (eV)
N#C[C@](O)(CCCl)c1ccc([N+](=O)[O-])cc1,2.311
O=C1N[C@H](c2ccc([N+](=O)[O-])cc2)[C@H]1CCl,2.091
NC(=O)CC(=O)O/N=C/c1ccc(Cl)cc1,0.000

C14H16N6O2 (±0.014 eV):

isomer,ΔH relative to the lowest isomer listed (eV)
O=C(N[C@]1(/N=C\c2ccccc2)CCCOC1)n1cnnn1,0.215
O=C(N[C@]1(/N=C/c2ccccc2)CCCOC1)n1cnnn1,0.000

C11H12F3N7O3 (±0.015 eV):

isomer,ΔH relative to the lowest isomer listed (eV)
NC(=O)[C@H]1NCNC[C@@]1(Oc1nc2ccnnc2[nH]1)OC(F)(F)F,0.215
NC(=O)[C@H]1NCNC[C@]1(Oc1nc2ccnnc2[nH]1)OC(F)(F)F,0.000